Computed isomers (gas phase, 298.15 K)

C9H16BrNO4S (±0.7 kcal/mol)

isomer	enthalpy above the lowest of these (kcal/mol)
CS[C@@]1(C(=O)O)[C@@H](O)C[C@@](O)(Br)[C@@]1(C)CN	0.0
CC(C)(O[C@@H]1CC[C@H](C(=O)Br)C1)S(N)(=O)=O	11.6

C13H20BrClF3NO2 (±0.3 kcal/mol)

isomer	enthalpy above the lowest of these (kcal/mol)
CC(C)(C)[C@@H]1C[C@@](Cl)(Br)[C@]2(CO)C[C@H](OC(F)(F)F)N[C@H]12	3.2
CC(C)(C)[C@@H]1C[C@@](Cl)(Br)[C@@]2(CO)C[C@H](OC(F)(F)F)N[C@H]12	19.7
CC(C)(C)[C@@H]1C[C@@](Cl)(Br)[C@]2(CO)C[C@@H](OC(F)(F)F)N[C@@H]12	13.5
CC(C)(C)[C@@H]1C[C@@](Cl)(Br)[C@]2(CO)C[C@@H](OC(F)(F)F)N[C@H]12	0.0